Enthalpies of homolysis, computed (isolated molecules, 298.15 K, some bonds left out, ±0.5 kcal/mol)

CC(C)(C)C1CC(S(C)(=O)=O)CO1

| bond | radicals formed | enthalpy of homolysis (kcal/mol) |
| --- | --- | --- |
| C-C | [CH3] + C[C](C)C1CC(S(C)(=O)=O)CO1 | 87.9 |
| C-C | C[C](C)C + CS(=O)(=O)C1C[CH]OC1 | 84.1 |
| C-S | CC(C)(C)C1C[CH]CO1 + C[S](=O)=O | 71.2 |
| C-S | CC(C)(C)C1CC([S](=O)=O)CO1 + [CH3] | 71.8 |
| C-H | [CH2]C(C)(C)C1CC(S(C)(=O)=O)CO1 + [H] | 102.5 |
| C-H | CC(C)(C)[C]1CC(S(C)(=O)=O)CO1 + [H] | 94.0 |
| C-H | CC(C)(C)C1[CH]C(S(C)(=O)=O)CO1 + [H] | 97.5 |
| C-H | CC(C)(C)C1C[C](S(C)(=O)=O)CO1 + [H] | 98.6 |
| C-H | [CH2]S(=O)(=O)C1COC(C(C)(C)C)C1 + [H] | 103.9 |
| C-H | CC(C)(C)C1CC(S(C)(=O)=O)[CH]O1 + [H] | 92.3 |

CP(C)C1NC(=O)C1[N+](=O)[O-]

| bond | radicals formed | enthalpy of homolysis (kcal/mol) |
| --- | --- | --- |
| C-P | [CH3] + C[P]C1NC(=O)C1[N+](=O)[O-] | 74.8 |
| C-P | C[P]C + O=C1N[CH]C1[N+](=O)[O-] | 71.4 |
| C-H | [CH2]P(C)C1NC(=O)C1[N+](=O)[O-] + [H] | 97.3 |
| C-H | CP(C)[C]1NC(=O)C1[N+](=O)[O-] + [H] | 92.7 |
| N-H | CP(C)C1[N]C(=O)C1[N+](=O)[O-] + [H] | 105.1 |
| C-H | CP(C)C1NC(=O)[C]1[N+](=O)[O-] + [H] | 98.9 |
| C-N | CP(C)C1[CH]C(=O)N1 + O=[N+][O-] | 56.3 |

COCCC(N=O)SC

| bond | radicals formed | enthalpy of homolysis (kcal/mol) |
| --- | --- | --- |
| C-O | [CH3] + CSC(CC[O])N=O | 84.4 |
| C-O | C[O] + [CH2]CC(N=O)SC | 86.4 |
| C-C | [CH2]OC + [CH2]C(N=O)SC | 86.7 |
| C-C | [CH2]COC + CS[CH]N=O | 61.3 |
| C-N | COCC[CH]SC + [N]=O | 35.0 |
| C-S | COCC[CH]N=O + C[S] | 43.7 |
| C-S | COCCC([S])N=O + [CH3] | 75.6 |
| C-H | [CH2]OCCC(N=O)SC + [H] | 96.5 |
| C-H | CO[CH]CC(N=O)SC + [H] | 95.5 |
| C-H | COC[CH]C(N=O)SC + [H] | 99.7 |
| C-H | COCC[C](N=O)SC + [H] | 68.6 |
| C-H | [CH2]SC(CCOC)N=O + [H] | 94.8 |

CC1CCCC1ON=O

| bond | radicals formed | enthalpy of homolysis (kcal/mol) |
| --- | --- | --- |
| C-C | [CH3] + O=NOC1[CH]CCC1 | 87.1 |
| C-O | CC1[CH]CCC1 + [O]N=O | 59.3 |
| N-O | CC1CCCC1[O] + [N]=O | 41.1 |
| C-H | [CH2]C1CCCC1ON=O + [H] | 101.8 |
| C-H | C[C]1CCCC1ON=O + [H] | 94.6 |
| C-H | CC1[CH]CCC1ON=O + [H] | 97.0 |
| C-H | CC1C[CH]CC1ON=O + [H] | 96.6 |
| C-H | CC1CC[CH]C1ON=O + [H] | 97.0 |